One bond to hydrogen stretched or pressed, calculated positions (bohr) and forces (hartree/bohr, ±0.00018). Atoms in the order of the SMILES, hydrogens last

molecule                      bond    relaxed length (bohr)  length (bohr)  force on H, away from its neighbour (hartree/bohr)  energy above the relaxed shape (hartree)
[N-]=[N+]=NC[SiH3]            C4–H7   2.065                  2.687          -0.0822                                             0.0349
CS/C=C(\O)CC1CCC1             O5–H15  1.836                  2.387          -0.0934                                             0.0372
C=CC[C@H](CC=O)SC             C3–H13  2.064                  1.818          0.1210                                              0.0130
C[Si](C)(C)[C@H]1O[C@@H]1F    C3–H14  2.061                  2.473          -0.0767                                             0.0193
N#Cc1ccc(CS(N)(=O)=O)cc1      C7–H17  2.060                  2.678          -0.0879                                             0.0367
C[S@](=O)[C@@H]1C=C1C(F)(F)F  C1–H13  2.053                  1.889          0.0737                                              0.0055
CC(=O)O[C@H]1C(=O)N[C@@H]1F   C1–H12  2.056                  2.263          -0.0528                                             0.0061
CCCP                          C3–H11  2.064                  1.816          0.1228                                              0.0134

# [N-]=[N+]=NC[SiH3]

10
positions, forces
N -5.924 0.975 2.433 0.0011 0.0005 -0.0002
N -4.169 0.727 1.228 -0.0027 -0.0009 0.0010
N -2.408 0.500 -0.284 0.0085 0.0007 0.0045
C 0.054 -0.064 0.916 0.0124 0.0526 0.0383
Si 2.496 -0.380 -1.648 0.0021 0.0048 0.0025
H -0.055 -1.815 2.007 0.0001 0.0047 0.0048
H 0.746 1.905 2.608 -0.0202 -0.0613 -0.0509
H 1.787 -2.447 -3.372 -0.0007 -0.0003 0.0004
H 2.693 2.012 -3.058 -0.0002 -0.0005 -0.0002
H 4.942 -0.960 -0.438 -0.0005 -0.0003 -0.0002

# CS/C=C(\O)CC1CCC1

24
positions, forces
C 4.210 -3.025 5.002 0.0001 -0.0015 0.0001
S 6.058 -1.708 2.441 -0.0040 -0.0013 -0.0047
C 3.826 0.321 1.060 0.0020 0.0027 0.0037
C 2.570 -0.378 -1.037 0.0074 -0.0179 -0.0030
O 2.889 -2.650 -2.156 0.0582 -0.0398 0.0440
C 0.660 1.224 -2.349 -0.0010 0.0001 -0.0012
C -1.971 0.047 -2.297 0.0001 0.0001 -0.0003
C -4.031 1.912 -3.210 0.0001 0.0001 0.0000
C -4.605 2.555 -0.419 0.0002 0.0003 0.0004
C -3.206 0.109 0.353 -0.0003 -0.0003 0.0004
H 3.624 -1.535 6.287 0.0004 0.0002 -0.0006
H 2.564 -4.012 4.268 0.0002 0.0004 -0.0001
H 5.423 -4.348 6.003 0.0000 -0.0002 0.0003
H 3.514 2.167 1.870 0.0009 0.0002 0.0007
H 4.558 -3.800 -0.895 -0.0645 0.0566 -0.0399
H 0.626 3.082 -1.456 0.0001 0.0004 0.0005
H 1.246 1.479 -4.312 0.0001 0.0000 0.0002
H -1.918 -1.784 -3.230 0.0001 0.0000 0.0001
H -3.417 3.446 -4.439 0.0000 0.0000 0.0000
H -5.604 0.932 -4.102 -0.0001 -0.0002 -0.0001
H -3.607 4.242 0.206 -0.0001 -0.0002 -0.0002
H -6.580 2.726 0.123 0.0000 -0.0001 0.0000
H -4.510 -1.461 0.615 0.0001 0.0001 0.0000
H -1.932 0.197 1.970 -0.0001 0.0001 -0.0003

# C=CC[C@H](CC=O)SC

21
positions, forces
C -1.794 2.337 5.016 -0.0006 0.0003 0.0001
C -2.246 0.515 3.337 0.0012 0.0022 0.0003
C -0.282 -1.309 2.427 0.0344 0.1070 -0.0223
C 0.257 -1.123 -0.418 0.0009 0.0028 -0.0004
C 1.215 1.480 -1.174 -0.0003 -0.0002 -0.0004
C 3.835 2.073 -0.252 0.0004 0.0001 0.0001
O 5.202 0.598 0.828 -0.0001 0.0000 -0.0001
S -2.593 -1.966 -2.142 0.0000 0.0000 0.0001
C -1.237 -2.640 -5.188 -0.0004 0.0004 0.0002
H -3.269 3.607 5.632 0.0001 -0.0001 0.0001
H 0.065 2.583 5.834 -0.0001 0.0000 -0.0002
H -4.131 0.316 2.560 -0.0006 -0.0001 -0.0001
H -0.819 -3.010 2.778 -0.0359 -0.1132 0.0232
H 1.486 -0.991 3.433 0.0005 0.0019 -0.0003
H 1.684 -2.535 -0.883 0.0001 -0.0002 0.0000
H -0.059 2.956 -0.487 0.0001 -0.0003 -0.0001
H 1.262 1.699 -3.231 0.0001 0.0001 0.0000
H 4.497 4.014 -0.655 -0.0002 -0.0001 0.0000
H -2.774 -3.278 -6.393 0.0000 0.0000 0.0000
H 0.166 -4.134 -5.041 0.0003 -0.0003 0.0000
H -0.395 -0.965 -6.034 0.0000 -0.0002 0.0000

# C[Si](C)(C)[C@H]1O[C@@H]1F

19
positions, forces
C 1.684 1.453 -2.657 0.0011 -0.0001 0.0005
Si 0.240 -0.778 -0.347 -0.0032 -0.0022 0.0022
C 2.702 -2.829 1.105 -0.0275 -0.0411 0.0438
C -2.298 -2.712 -1.846 0.0003 0.0006 -0.0004
C -1.232 1.146 2.250 0.0004 0.0006 -0.0005
O 0.476 3.057 3.416 0.0000 -0.0003 0.0001
C -1.611 3.873 2.107 -0.0003 0.0003 0.0004
F -3.449 4.933 3.548 0.0003 -0.0002 -0.0003
H 2.745 0.421 -4.091 0.0001 0.0000 -0.0003
H 2.989 2.737 -1.709 -0.0001 0.0000 -0.0002
H 0.257 2.580 -3.626 -0.0002 -0.0001 0.0001
H 4.106 -1.687 2.091 -0.0009 -0.0023 0.0030
H 3.677 -3.939 -0.330 -0.0008 -0.0033 0.0019
H 1.716 -4.400 2.740 0.0309 0.0486 -0.0506
H -1.513 -3.926 -3.315 0.0000 -0.0001 -0.0001
H -3.230 -3.924 -0.465 0.0001 -0.0001 0.0003
H -3.735 -1.519 -2.717 0.0001 -0.0001 0.0001
H -2.402 0.250 3.678 -0.0001 -0.0003 0.0002
H -1.287 5.005 0.435 0.0000 0.0001 -0.0002

# N#Cc1ccc(CS(N)(=O)=O)cc1

21
positions, forces
N 7.210 1.791 -6.211 -0.0012 -0.0005 0.0010
C 5.595 1.127 -4.889 0.0012 0.0005 -0.0011
C 3.601 0.310 -3.246 0.0007 0.0001 0.0002
C 1.135 0.114 -4.163 -0.0009 -0.0003 0.0006
C -0.784 -0.681 -2.566 0.0013 0.0011 -0.0002
C -0.266 -1.281 -0.050 -0.0042 -0.0028 -0.0033
C -2.345 -2.102 1.685 -0.0465 -0.0423 -0.0342
S -4.217 0.468 2.795 -0.0054 -0.0037 -0.0050
N -2.147 2.234 4.284 0.0004 -0.0008 0.0001
O -5.911 -0.525 4.643 0.0004 0.0008 0.0007
O -5.101 1.821 0.633 0.0007 0.0003 0.0015
C 2.201 -1.071 0.848 -0.0005 -0.0008 0.0010
C 4.137 -0.285 -0.734 -0.0004 0.0002 0.0000
H 0.739 0.579 -6.109 0.0000 0.0001 -0.0004
H -2.700 -0.807 -3.260 -0.0003 -0.0005 0.0001
H -1.630 -3.055 3.359 -0.0029 -0.0036 -0.0016
H -4.112 -3.700 0.462 0.0571 0.0528 0.0410
H -1.822 3.876 3.368 0.0001 0.0000 -0.0002
H -2.648 2.481 6.109 0.0001 -0.0004 -0.0003
H 2.605 -1.524 2.799 0.0003 0.0000 0.0001
H 6.050 -0.132 -0.042 0.0000 0.0000 0.0001

# C[S@](=O)[C@@H]1C=C1C(F)(F)F

15
positions, forces
C 2.095 3.533 -0.883 -0.0495 -0.0321 0.0380
S 3.526 0.752 0.434 -0.0006 -0.0005 0.0005
O 3.879 -1.070 -1.663 0.0000 0.0001 -0.0001
C 0.732 -0.330 2.101 -0.0003 -0.0001 0.0006
C 0.253 -3.116 2.053 0.0000 0.0002 0.0000
C -1.231 -1.747 0.677 0.0001 0.0002 0.0001
C -3.428 -1.581 -1.037 -0.0002 0.0004 -0.0003
F -2.836 -0.396 -3.182 0.0000 -0.0002 0.0003
F -5.301 -0.275 0.049 0.0001 -0.0002 -0.0001
F -4.314 -3.858 -1.622 0.0001 0.0000 0.0001
H 0.526 2.954 -2.078 -0.0009 -0.0006 0.0007
H 1.457 4.755 0.646 -0.0008 -0.0009 0.0004
H 3.416 4.415 -1.905 0.0517 0.0343 -0.0398
H 0.279 0.812 3.749 0.0002 -0.0002 -0.0004
H 0.835 -4.926 2.753 0.0000 -0.0003 0.0000

# CC(=O)O[C@H]1C(=O)N[C@@H]1F

16
positions, forces
C -2.210 2.602 3.987 0.0067 -0.0271 0.0378
C -0.759 1.574 1.792 0.0005 -0.0013 0.0018
O 0.775 2.694 0.545 -0.0006 0.0000 0.0004
O -1.388 -0.869 1.345 0.0000 -0.0001 -0.0007
C -0.339 -1.965 -0.837 0.0003 -0.0002 0.0001
C -0.422 -0.506 -3.365 0.0000 0.0005 -0.0002
O -1.968 0.670 -4.517 0.0001 -0.0002 0.0002
N 2.084 -1.078 -3.779 -0.0001 -0.0002 0.0001
C 2.548 -2.060 -1.293 -0.0007 0.0001 -0.0007
F 3.522 -4.464 -1.319 0.0001 -0.0003 0.0000
H -1.575 4.508 4.387 0.0002 -0.0012 0.0013
H -1.914 1.274 5.795 -0.0068 0.0308 -0.0423
H -4.214 2.602 3.530 -0.0001 -0.0011 0.0015
H -1.144 -3.847 -0.985 0.0000 -0.0001 0.0001
H 3.300 -0.348 -5.044 0.0001 0.0000 0.0000
H 3.732 -0.909 -0.081 0.0002 0.0003 0.0004

# CCCP

13
positions, forces
C 0.084 1.442 3.040 0.0005 -0.0005 -0.0002
C -0.850 0.180 0.627 -0.0015 -0.0021 0.0006
C 1.294 -0.405 -1.201 -0.0571 -0.0984 0.0281
P 0.397 -1.915 -4.219 -0.0005 -0.0016 0.0001
H 1.053 3.209 2.615 0.0000 0.0002 0.0002
H -1.474 1.862 4.317 0.0000 0.0002 0.0000
H 1.411 0.224 4.040 -0.0001 0.0001 -0.0002
H -1.844 -1.568 1.087 -0.0003 0.0006 0.0002
H -2.224 1.401 -0.313 0.0001 -0.0001 -0.0001
H 2.677 -1.651 -0.305 -0.0011 -0.0018 0.0004
H 2.193 1.115 -1.625 0.0601 0.1031 -0.0289
H -1.647 -0.299 -4.809 -0.0002 0.0001 0.0001
H -1.192 -3.802 -3.193 0.0000 0.0001 -0.0003